# Calculated reaction thermochemistry (gas phase, 298.15 K, ±0.5 kcal/mol)

| reaction | type | heat of reaction (kcal/mol) | Gibbs energy of reaction (kcal/mol) |
| --- | --- | --- | --- |
| N#CCCC=C=O + ClCl = N#CCC(Cl)C=C=O + Cl | chlorination of a saturated carbon | -27.9 | -27.3 |
| N#CCCC=C=O + O = NC(=O)CCC=C=O | addition of water to the C≡N bond | -18.0 | -7.1 |
| N#CCCC=C=O + C = C#N + CCCC=C=O | exchange of groups with methane | 9.5 | 9.1 |
| N#CCCC=C=O + C = CC=C=O + CCC#N | exchange of groups with methane | 2.5 | 0.5 |
| N#CCCC=C=O + ClCl = N#CC(Cl)CC=C=O + Cl | chlorination of a saturated carbon | -24.1 | -23.6 |
| Oc1ccc(Cl)o1 + O[N+](=O)[O-] = O=[N+]([O-])c1cc(O)oc1Cl + O | nitration of the aromatic ring with nitric acid | -24.6 | -23.2 |
| Oc1ccc(Cl)o1 + O[N+](=O)[O-] = O=[N+]([O-])c1cc(Cl)oc1O + O | nitration of the aromatic ring with nitric acid | -32.9 | -30.4 |
| Oc1ccc(Cl)o1 + ClCl = Oc1cc(Cl)c(Cl)o1 + Cl | chlorination of the aromatic ring | -25.6 | -25.1 |
| Oc1ccc(Cl)o1 + ClCl = Oc1oc(Cl)cc1Cl + Cl | chlorination of the aromatic ring | -25.4 | -24.6 |
| CC(C#N)C=O + [H][H] = CC(C#N)CO | hydrogenation of the C=O bond | -20.5 | -11.6 |
| CC(C#N)C=O + C = CC#N + CCC=O | exchange of groups with methane | -1.1 | -2.1 |
| CC(C#N)C=O + C = C=O + CC(C)C#N | exchange of groups with methane | 6.9 | 6.0 |
| CC(C#N)C=O + NO = CC(C#N)C=NO + O | oxime formation | -13.4 | -11.7 |
| CC(C#N)C=O + CO = COC(O)C(C)C#N | addition of methanol to the carbonyl group | -14.8 | -1.8 |
| CC(C#N)C=O + C#N = CC(C#N)C(O)C#N | addition of hydrogen cyanide to the carbonyl group | -13.4 | -2.2 |
| CC(C#N)C=O + O = CC(C#N)C(O)O | hydration of the carbonyl group | -10.0 | 1.8 |
| CC(C#N)C=O + O = CC(C=O)C(N)=O | addition of water to the C≡N bond | -20.3 | -8.8 |